# Conformers of OC/C=C/C=C\C=C\C(F)(F)F, computed (gas phase, atoms numbered as in the SMILES, hydrogens last, from a machine-learned potential, ±0.1 kcal/mol)

conformer,shape,ΔE (kcal/mol)
1,H13-O1-C2-C3 67°; O1-C2-C3-C4 6°; C3-C4-C5-C6 -179°; C5-C6-C7-C8 -180°; C7-C8-C9-F10 -121°,0.00
2,H13-O1-C2-C3 -172°; O1-C2-C3-C4 -127°; C3-C4-C5-C6 180°; C5-C6-C7-C8 179°; C7-C8-C9-F10 -1°,0.86
3,H13-O1-C2-C3 66°; O1-C2-C3-C4 116°; C3-C4-C5-C6 180°; C5-C6-C7-C8 180°; C7-C8-C9-F10 121°,1.26
4,H13-O1-C2-C3 -66°; O1-C2-C3-C4 -6°; C3-C4-C5-C6 -43°; C5-C6-C7-C8 174°; C7-C8-C9-F10 2°,2.86
5,H13-O1-C2-C3 58°; O1-C2-C3-C4 -121°; C3-C4-C5-C6 175°; C5-C6-C7-C8 -42°; C7-C8-C9-F10 -120°,2.90